Relaxed molecules, computed positions (Å). Atoms in the order of the SMILES, hydrogens last

atom x y z
N1 3.543 -2.683 -0.646
N2 3.013 -1.701 -0.447
N3 2.478 -0.594 -0.333
C4 1.577 -0.513 0.844
C5 0.804 0.782 0.728
C6 -0.311 0.385 -0.240
C7 -1.569 1.217 -0.103
N8 -2.591 0.719 -1.020
C9 -0.531 -1.096 0.091
O10 0.618 -1.529 0.845
H11 2.169 -0.619 1.753
H12 0.390 1.034 1.706
H13 1.420 1.604 0.373
H14 0.067 0.473 -1.261
H15 -1.951 1.111 0.915
H16 -1.323 2.275 -0.249
H17 -2.300 0.867 -1.977
H18 -3.458 1.226 -0.900
H19 -1.412 -1.239 0.717
H20 -0.632 -1.715 -0.796

SMILES: [N-]=[N+]=N[C@H]1C[C@H](CN)CO1


atom x y z
C1 3.220 -1.482 -1.137
C2 2.393 -0.440 -1.085
C3 1.303 -0.232 -0.068
C4 1.307 -1.276 0.960
N5 1.281 -2.110 1.759
C6 -0.082 -0.170 -0.741
C7 -1.213 0.154 0.242
Si8 -2.888 0.064 -0.618
C9 -1.035 1.504 0.867
C10 -0.984 1.737 2.179
H11 3.173 -2.279 -0.408
H12 3.965 -1.553 -1.915
H13 2.462 0.345 -1.828
H14 1.471 0.718 0.446
H15 -0.266 -1.121 -1.241
H16 -0.034 0.599 -1.518
H17 -1.223 -0.604 1.033
H18 -3.045 -1.256 -1.262
H19 -3.973 0.277 0.357
H20 -2.952 1.113 -1.658
H21 -0.953 2.341 0.178
H22 -0.874 2.740 2.566
H23 -1.056 0.929 2.895

SMILES: C=C[C@H](C#N)C[C@H]([SiH3])C=C


atom x y z
C1 -2.727 0.934 0.642
C2 -2.239 0.639 -0.561
C3 -1.126 1.399 -1.225
C4 0.041 0.508 -1.562
C5 1.261 0.518 -0.694
C6 0.966 0.015 0.709
C7 2.156 -0.259 1.655
C8 1.391 -1.496 2.177
C9 0.547 -1.460 0.883
N10 0.055 -0.303 -2.551
O11 -1.154 -0.245 -3.278
H12 -2.335 1.761 1.220
H13 -3.534 0.362 1.076
H14 -2.644 -0.193 -1.125
H15 -0.788 2.203 -0.571
H16 -1.495 1.839 -2.153
H17 2.020 -0.114 -1.157
H18 1.655 1.537 -0.643
H19 0.239 0.662 1.206
H20 2.434 0.514 2.368
H21 3.038 -0.553 1.084
H22 0.788 -1.247 3.048
H23 1.964 -2.396 2.387
H24 0.990 -2.076 0.100
H25 -0.516 -1.680 0.952
H26 -0.988 -0.871 -3.984

SMILES: C=CC/C(CC1CCC1)=N\O


atom x y z
N1 -4.279 2.704 -2.504
C2 -3.536 2.242 -1.745
C3 -2.616 1.667 -0.807
C4 -1.552 2.430 -0.319
C5 -0.666 1.871 0.588
C6 -0.830 0.553 1.023
C7 0.167 -0.038 1.989
C8 1.521 -0.161 1.314
O9 2.456 0.542 1.628
C10 1.619 -1.173 0.225
C11 2.788 -1.417 -0.365
C12 2.966 -2.419 -1.455
F13 1.841 -3.152 -1.639
F14 3.963 -3.280 -1.119
C15 -1.893 -0.198 0.528
C16 -2.787 0.350 -0.383
H17 -1.429 3.450 -0.653
H18 0.161 2.457 0.965
H19 0.289 0.598 2.862
H20 -0.168 -1.026 2.309
H21 0.728 -1.714 -0.064
H22 3.672 -0.867 -0.068
H23 3.228 -1.965 -2.410
H24 -2.030 -1.218 0.860
H25 -3.613 -0.232 -0.762

SMILES: N#Cc1ccc(CC(=O)/C=C/C(F)F)cc1


atom x y z
C1 0.954 0.043 1.197
S2 0.661 1.030 -0.282
C3 -0.898 0.294 -0.795
O4 -0.800 -1.059 -1.174
H5 0.983 -1.013 0.946
H6 0.180 0.230 1.938
H7 1.916 0.346 1.601
H8 -1.265 0.924 -1.608
H9 -1.608 0.328 0.028
H10 -0.123 -1.121 -1.851

SMILES: CSCO


atom x y z
O1 1.180 1.505 0.903
C2 0.779 0.190 0.539
C3 -0.130 -0.398 1.616
C4 -1.131 -1.285 0.857
C5 -1.125 -0.684 -0.523
C6 -0.090 0.141 -0.695
C7 0.224 0.939 -1.902
Cl8 1.894 0.589 -2.483
H9 1.971 1.721 0.404
H10 1.668 -0.429 0.383
H11 -0.654 0.441 2.075
H12 0.421 -0.925 2.391
H13 -2.121 -1.290 1.311
H14 -0.793 -2.324 0.817
H15 -1.858 -0.923 -1.283
H16 -0.450 0.724 -2.725
H17 0.215 2.004 -1.684

SMILES: O[C@H]1CCC=C1CCl